Bonds broken and formed (calculated, isolated molecules, 298.15 K, bond dissociation enthalpies in kJ/mol, machine-learned potential, ±1.8 kJ/mol)

ON=CCCF + C -> CCCF + C=NO; broken C-C in ON=CCCF 407.4, C-H in C 438.0; formed C-C in CCCF 379.6, C-H in C=NO 440.4; ΔH 845.4 - 820.0 = 25.4 kJ/mol